Proton affinities of C#CCOC(=O)C(N)C(F)(F)F (calculated, isolated molecules, 298.15 K, machine-learned potential, ±0.02 eV):

{"ion_formed": "C#CCOC(=O)C([NH3+])C(F)(F)F", "atom": "N", "proton_affinity_ev": 8.939}
{"ion_formed": "C#CCOC(=[OH+])C(N)C(F)(F)F", "atom": "O", "proton_affinity_ev": 8.619}